**Geometry, calculated (gas phase, Å, at the energy minimum)**

CP(C)Cc1csnc1SCCl, C7H11ClNPS2

23
C7H11ClNPS2
C -1.2576 0.2109 -1.5160
P -0.0601 1.5991 -1.4613
C -1.2129 2.9736 -1.0700
C 0.6369 1.3302 0.2390
C 1.4281 0.0621 0.2903
C 2.6087 -0.1768 -0.3655
S 3.1046 -1.7776 -0.1002
N 1.8269 -2.1776 0.8540
C 1.0356 -1.1323 0.9671
S -0.4325 -1.2055 1.9380
C -0.6672 -2.9738 1.9863
Cl -1.3265 -3.6480 0.4712
H -0.7254 -0.7381 -1.5793
H -1.9058 0.1908 -0.6389
H -1.8690 0.3131 -2.4121
H -0.6482 3.8766 -0.8406
H -1.8609 2.7320 -0.2259
H -1.8330 3.1802 -1.9416
H 1.2716 2.1863 0.4727
H -0.1723 1.3085 0.9724
H 3.1623 0.5072 -0.9889
H -1.3831 -3.1742 2.7761
H 0.2797 -3.4667 2.1735

Rotational constants (GHz): 0.666, 0.407, 0.306

CP(C)[C@H]1CC[C@@H](C(F)(F)F)CS1, C8H14F3PS

27
C8H14F3PS
C -1.0054 -0.8011 -2.3162
P -1.8739 0.6427 -1.5915
C -1.3569 1.9251 -2.7946
C -0.7569 1.0617 -0.1668
C -1.0092 0.1003 1.0009
C 0.0241 0.2426 2.1129
C 1.4023 -0.3146 1.7097
C 1.6042 -1.7076 2.2575
F 2.7837 -2.2203 1.8812
F 0.6559 -2.5607 1.8380
F 1.5787 -1.7248 3.5955
C 1.6049 -0.3240 0.1930
S 1.0277 1.2144 -0.5475
H -1.1081 -1.6732 -1.6712
H -1.4795 -1.0379 -3.2684
H 0.0510 -0.5890 -2.4882
H -0.2782 1.9176 -2.9556
H -1.8598 1.7385 -3.7428
H -1.6642 2.9088 -2.4405
H -1.0521 2.0660 0.1478
H -1.0277 -0.9320 0.6458
H -2.0072 0.3063 1.3883
H 0.1348 1.2987 2.3575
H -0.3246 -0.2565 3.0164
H 2.1860 0.2912 2.1649
H 2.6598 -0.4053 -0.0587
H 1.0907 -1.1668 -0.2673

Rotational constants (GHz): 1.323, 0.324, 0.318

NC[C@H](Cl)CC1CCC1, C7H14ClN

23
C7H14ClN
N 1.4066 -0.6853 -3.1822
C 1.1828 -1.5413 -2.0329
C 0.0802 -1.1228 -1.0638
Cl -1.5034 -1.1770 -1.9270
C 0.2846 0.2496 -0.4513
C -0.6988 0.5792 0.6486
C -0.4553 1.8450 1.4999
C -0.9516 1.0553 2.7308
C -0.6560 -0.2476 1.9553
H 1.6939 0.2396 -2.8934
H 0.5477 -0.5801 -3.7072
H 0.9653 -2.5470 -2.3909
H 2.1104 -1.5972 -1.4583
H -0.0066 -1.8737 -0.2783
H 0.2385 1.0081 -1.2362
H 1.2992 0.2695 -0.0367
H -1.7147 0.5881 0.2520
H 0.6118 2.0595 1.5744
H -0.9830 2.7552 1.2240
H -0.4381 1.2113 3.6761
H -2.0213 1.1901 2.8804
H 0.3580 -0.6003 2.1546
H -1.3503 -1.0783 2.0620

Rotational constants (GHz): 2.471, 0.695, 0.623

C#CC[C@](O)(C#N)CC(=O)O, C7H7NO3

18
C7H7NO3
C 0.3029 2.5020 2.0414
C 0.7896 1.9305 1.0998
C 1.3477 1.2150 -0.0415
C 0.3744 0.2028 -0.6575
O 1.0782 -0.3959 -1.7148
C -0.8226 0.9198 -1.1687
N -1.7632 1.4669 -1.5592
C -0.0708 -0.8261 0.3846
C -0.9375 -1.9015 -0.2101
O -0.9820 -2.1869 -1.3829
O -1.6525 -2.5430 0.7197
H -0.1190 3.0188 2.8673
H 2.2376 0.6583 0.2527
H 1.6411 1.9137 -0.8240
H 0.5071 -1.0932 -2.0668
H 0.8212 -1.3081 0.7903
H -0.5944 -0.3453 1.2083
H -2.1579 -3.2277 0.2615

Rotational constants (GHz): 1.586, 0.794, 0.719